**Electron affinities of radicals, computed (isolated molecules, 298.15 K, ±2 kJ/mol)**

radical	anion	electron affinity (kJ/mol)
CC(Cl)CCC[O]	CC(Cl)CCC[O-]	202
[CH2]C(=O)Nc1cccnc1C(F)(F)F	[CH2-]C(=O)Nc1cccnc1C(F)(F)F	226
CC(=O)[N]c1cccnc1C(F)(F)F	CC(=O)[N-]c1cccnc1C(F)(F)F	318